# Calculated tautomers (gas phase, 298.15 K, ±2 kJ/mol)

{"tautomer_a": "CN1CC(C(C)(C)C)CC1=O", "tautomer_b": "CN1CC(C(C)(C)C)C=C1O", "delta_h_a_to_b_kj_per_mol": 115.1, "delta_g_a_to_b_kj_per_mol": 116.6}